**Computed geometry and vibrations (isolated molecules, Å, at the energy minimum)**

**CS[C@@H]1CC[C@H]2CCCCC[C@@]2(Oc2nnn(C(=O)O)n2)CC1, C15H24N4O3S**

47
CS[C@@H]1CC[C@H]2CCCCC[C@@]2(Oc2nnn(C(=O)O)n2)CC1
H 1.5742 -2.5110 2.0210
H -1.3396 1.3197 0.6933
H 0.4188 2.4700 1.6054
H 0.1411 -3.4331 0.3928
H 0.7613 -3.8166 -2.1154
S 2.7136 1.9773 3.2610
C -0.7403 1.0196 -1.8270
H 2.4766 4.0699 4.3139
H 1.7755 -3.1832 -0.1532
H 1.0685 3.0534 4.6558
C -1.2257 -3.1172 -1.7820
C -0.5775 0.6467 1.0821
H -2.5424 -0.5415 0.1604
H 2.8784 -0.3952 1.8670
N -0.2696 1.6690 -2.8800
N -1.3206 2.4373 -3.1961
C 1.9915 -0.4900 2.5023
C -2.0440 -1.8868 -1.4167
C -0.4084 -0.4824 0.0680
O -2.2069 4.0325 -4.5986
O -0.0046 0.1155 -1.2219
H 0.4490 2.6458 -4.4803
O -0.1167 3.2934 -4.9325
H 0.6381 0.8461 3.4959
C 1.3759 0.8916 2.6880
H 0.1377 -1.6246 2.4418
C 0.7608 -2.7889 -0.2405
C 0.2841 -2.9344 -1.6855
N -2.0204 1.3873 -1.5224
H -1.0114 0.2116 1.9856
H -1.5100 -3.9467 -1.1273
H -3.1007 -2.1605 -1.4110
N -2.3637 2.2863 -2.4009
H 2.3424 -0.8388 3.4747
H 1.6625 -0.8640 -0.0509
H -1.4952 -3.4191 -2.7961
C 1.7621 3.3741 3.8805
C 1.0769 -1.5487 1.8862
H -1.7496 -1.9993 0.7233
H 0.6063 -2.0807 -2.2844
C 0.8049 -1.3859 0.3812
H 1.2218 3.8822 3.0851
H 1.3974 1.4258 0.6037
C 0.6905 1.4278 1.4369
C -1.7373 -1.2403 -0.0651
C -1.2851 3.3471 -4.3129
H -1.9402 -1.1410 -2.2053

Frequencies (harmonic, cm-1): 14, 47, 50, 65, 77, 83, 114, 120, 127, 150, 161, 163, 184, 213, 240, 253, 255, 282, 305, 315, 330, 345, 366, 380, 394, 407, 443, 466, 476, 498, 515, 550, 586, 619, 646, 667, 701, 716, 741, 750, 758, 771, 774, 807, 844, 846, 855, 867, 886, 908, 937, 965, 974, 975, 987, 993, 995, 1006, 1044, 1049, 1071, 1084, 1098, 1114, 1122, 1126, 1136, 1153, 1170, 1195, 1197, 1216, 1218, 1224, 1246, 1264, 1272, 1290, 1296, 1301, 1305, 1331, 1341, 1343, 1346, 1362, 1375, 1381, 1385, 1386, 1391, 1396, 1400, 1403, 1408, 1416, 1427, 1428, 1477, 1482, 1486, 1489, 1490, 1492, 1493, 1500, 1502, 1506, 1513, 1592, 1917, 3006, 3008, 3016, 3018, 3024, 3029, 3036, 3040, 3042, 3044, 3046, 3049, 3062, 3068, 3071, 3078, 3084, 3089, 3092, 3095, 3109, 3128, 3143, 3660
Zero-point energy: 249.7 kcal/mol
Entropy at 298.15 K (vibrations below 60 cm^-1 counted as 60): 638.4 J/(mol K)
Rotational constants (GHz): 0.287, 0.158, 0.115

**CS[C@@H]1CC[C@@H]2CNCN[C@@]2(C)C1, C10H20N2S**

33
CS[C@@H]1CC[C@@H]2CNCN[C@@]2(C)C1
C 0.8122 -0.5810 0.0049
C 1.5476 -2.8333 0.6101
N 1.6815 -1.7234 -0.3299
C 1.3891 0.0839 1.2551
H -0.3737 5.1161 -0.2115
C 0.8405 0.3854 -1.1810
H -0.4143 -1.7989 2.2188
C -0.1912 1.5210 -1.1322
H -2.2713 1.8484 -0.6451
C -0.6946 -2.1814 1.2344
H 1.8460 0.7912 -1.3019
H -0.4214 4.3302 -1.7985
C -0.6443 4.2052 -0.7401
H -1.7127 -2.5636 1.3231
S 0.3464 2.8775 -0.0359
H 2.1192 -3.6735 0.2210
H 2.3965 0.4339 1.0339
H 1.4523 -0.6078 2.0919
C -0.6374 -1.0687 0.1941
H -1.7087 4.0267 -0.6047
H -1.9646 0.4449 -1.6515
H -0.2166 1.9764 -2.1248
C -1.5920 1.0073 -0.7885
N 0.1947 -3.2940 0.9023
H 2.0045 -2.5366 1.5531
H 1.4310 -2.0539 -1.2562
H 0.6182 -0.1991 -2.0816
H 0.7924 0.9326 1.5775
H -0.9196 -1.5306 -0.7646
H -1.3257 0.6450 1.3248
H -2.6102 -0.2979 0.5899
H -0.1734 -3.7686 0.0858
C -1.6002 0.0863 0.4275

Frequencies (harmonic, cm-1): 64, 89, 112, 161, 173, 204, 214, 239, 284, 304, 323, 357, 377, 393, 444, 456, 481, 509, 521, 619, 636, 693, 728, 746, 793, 806, 852, 869, 894, 927, 952, 967, 972, 977, 981, 1012, 1034, 1060, 1082, 1107, 1112, 1124, 1144, 1162, 1163, 1209, 1226, 1246, 1262, 1280, 1307, 1324, 1330, 1356, 1360, 1366, 1376, 1380, 1386, 1390, 1406, 1418, 1473, 1476, 1485, 1488, 1491, 1492, 1493, 1500, 1508, 1515, 1528, 2949, 3000, 3009, 3033, 3036, 3037, 3041, 3057, 3070, 3075, 3080, 3082, 3084, 3117, 3125, 3134, 3142, 3148, 3483, 3498
Zero-point energy: 187.8 kcal/mol
Entropy at 298.15 K (vibrations below 60 cm^-1 counted as 60): 463.1 J/(mol K)
Rotational constants (GHz): 1.602, 0.434, 0.396

**CS[C@@H]1CC[C@@H]2CNCN[C@]2(C)C1, C10H20N2S**

33
CS[C@@H]1CC[C@@H]2CNCN[C@]2(C)C1
C -0.2943 1.4043 -3.9783
H 2.5389 -0.8671 0.4133
H 1.2619 -2.1328 1.8675
C -2.1399 -0.3736 -0.7431
H -2.5104 -1.2633 -1.2530
H 2.6045 0.7015 -0.3963
C -1.6745 -0.7151 0.6808
N 0.2932 -0.6674 3.0607
H -2.2529 -1.5541 1.0707
H -1.8576 0.1200 1.3585
H 1.8467 -0.6902 -1.1940
C 1.2747 0.3552 2.7160
H -0.0030 -1.7928 -0.0895
C 1.9929 -0.1854 -0.2377
H 0.4423 2.0472 -3.5018
C 0.2705 -1.6759 2.0089
H -2.9700 0.3356 -0.7020
H 0.0112 1.5587 1.7449
H -0.7603 1.7995 -0.1482
H -0.4200 -2.4722 2.2885
C -1.0004 0.2372 -1.5690
C 0.6453 0.2201 0.3524
H 0.5308 -1.0935 3.9471
H 1.3574 1.0607 3.5407
H 2.2683 -0.0766 2.5352
C -0.1871 -1.0494 0.6937
H -0.6395 1.8834 -4.8913
H -0.4054 -0.5603 -2.0217
S -1.7415 1.1612 -2.9357
C -0.1160 1.0864 -0.6700
H 0.6004 1.6750 -1.2437
N 0.8758 1.0767 1.5289
H 0.1580 0.4472 -4.2325

Frequencies (harmonic, cm-1): 57, 84, 112, 146, 167, 180, 195, 242, 259, 280, 296, 338, 373, 390, 423, 436, 467, 506, 538, 571, 650, 723, 742, 777, 811, 840, 868, 881, 908, 932, 945, 972, 975, 981, 986, 1007, 1026, 1051, 1089, 1102, 1125, 1146, 1161, 1175, 1177, 1199, 1237, 1245, 1256, 1283, 1298, 1308, 1328, 1328, 1343, 1357, 1367, 1377, 1383, 1399, 1405, 1430, 1469, 1476, 1482, 1490, 1491, 1494, 1501, 1509, 1515, 1518, 1524, 2942, 2973, 3010, 3024, 3034, 3035, 3036, 3041, 3048, 3072, 3077, 3088, 3097, 3097, 3108, 3124, 3126, 3143, 3508, 3524
Zero-point energy: 187.6 kcal/mol
Entropy at 298.15 K (vibrations below 60 cm^-1 counted as 60): 469.8 J/(mol K)
Rotational constants (GHz): 1.489, 0.422, 0.374

**CS[C@@H]1CC[C@H]2CNCN[C@@]2(C)C1, C10H20N2S**

33
CS[C@@H]1CC[C@H]2CNCN[C@@]2(C)C1
H -1.3524 1.5317 0.6552
C -0.2818 0.3169 -0.7554
S -1.5911 0.1974 3.2199
H -1.9575 0.7070 -2.0458
H 1.7742 1.0131 -2.5575
H 0.0002 -1.6586 -0.3241
H -3.4988 -0.6361 1.9762
H -0.3927 -1.1643 1.6996
H 2.6900 0.8348 1.0005
C -0.5394 -0.0815 1.7703
H 1.0878 1.9470 -0.4412
H -0.4132 1.0699 -2.8121
H 0.7003 -2.4847 -2.3459
H -1.0473 2.1551 -1.5824
H -3.6088 -0.9137 3.7189
C -2.9422 -0.9372 2.8601
H 1.9385 -0.7221 0.7385
C 2.0722 0.4742 -1.6476
C -0.9595 1.1081 -1.8727
C 1.1464 0.8538 -0.4902
H -2.1170 -0.0117 0.2841
H 1.2532 0.1974 2.9335
N -0.2615 -1.1091 -1.1340
H 0.6469 1.6580 2.1618
H 3.0933 0.7744 -1.4090
H 2.6911 -1.2521 -2.5509
H 0.3330 -0.9329 -3.1076
C 0.8064 0.5847 2.0172
C -1.1589 0.4680 0.4925
N 2.0375 -0.9742 -1.8306
H -2.5664 -1.9509 2.7339
C 1.7284 0.3454 0.8296
C 0.6892 -1.4079 -2.1851

Frequencies (harmonic, cm-1): 50, 78, 138, 152, 165, 191, 216, 237, 272, 274, 312, 331, 371, 397, 419, 443, 458, 502, 544, 565, 640, 720, 742, 788, 812, 839, 855, 900, 909, 915, 927, 962, 974, 975, 995, 1011, 1032, 1053, 1070, 1109, 1127, 1134, 1142, 1171, 1174, 1217, 1230, 1242, 1261, 1278, 1296, 1315, 1331, 1333, 1346, 1358, 1369, 1378, 1387, 1398, 1406, 1426, 1470, 1472, 1477, 1492, 1494, 1498, 1498, 1506, 1509, 1521, 1527, 2964, 2985, 3010, 3012, 3021, 3031, 3035, 3043, 3044, 3070, 3078, 3084, 3088, 3093, 3118, 3130, 3133, 3144, 3513, 3528
Zero-point energy: 187.6 kcal/mol
Entropy at 298.15 K (vibrations below 60 cm^-1 counted as 60): 467.2 J/(mol K)
Rotational constants (GHz): 1.355, 0.436, 0.396